# Acidities, computed (isolated molecules, 298.15 K, ±0.5 kcal/mol)

## CCc1cc(N)c(O)o1

{"ion_formed": "CCc1cc(N)c([O-])o1", "atom": "O", "deprotonation_enthalpy_kcal_per_mol": 341.9}
{"ion_formed": "CCc1cc([NH-])c(O)o1", "atom": "N", "deprotonation_enthalpy_kcal_per_mol": 374.9}

## CCc1cc(N)oc1C(C)(C)C

{"ion_formed": "CCc1cc([NH-])oc1C(C)(C)C", "atom": "N", "deprotonation_enthalpy_kcal_per_mol": 363.4}